Conformers of CC(C)C[C@@H](O)[Si](C)(C)C, computed (gas phase, atoms numbered as in the SMILES, hydrogens last, ±0.4 kJ/mol)

| conformer | shape | relative energy (kJ/mol) |
| --- | --- | --- |
| 1 | C1-C2-C4-C5 60°; C2-C4-C5-O6 61°; C4-C5-O6-H21 -59°; C4-C5-Si7-C8 -60° | 0.00 |
| 2 | C1-C2-C4-C5 -59°; C2-C4-C5-O6 -180°; C4-C5-O6-H21 -50°; C4-C5-Si7-C8 81° | 3.88 |
| 3 | C1-C2-C4-C5 178°; C2-C4-C5-O6 179°; C4-C5-O6-H21 -179°; C4-C5-Si7-C8 -40° | 5.67 |
| 4 | C1-C2-C4-C5 175°; C2-C4-C5-O6 75°; C4-C5-O6-H21 59°; C4-C5-Si7-C8 -60° | 8.55 |
| 5 | C1-C2-C4-C5 -67°; C2-C4-C5-O6 68°; C4-C5-O6-H21 59°; C4-C5-Si7-C8 177° | 10.95 |